# Calculated conformers (isolated molecules, atoms numbered as in the SMILES, hydrogens last, machine-learned potential, ±0.1 kcal/mol)

## NS(=O)(=O)c1cc(NC(F)(F)F)ncn1

| conformer | shape | relative energy (kcal/mol) |
| --- | --- | --- |
| 1 | H16-N1-S2-O3 9°; N1-S2-C5-C6 -123°; C6-C7-N8-C9 13°; C7-N8-C9-F10 -66° | 0.00 |
| 2 | H16-N1-S2-O3 11°; N1-S2-C5-C6 -126°; C6-C7-N8-C9 -11°; C7-N8-C9-F10 -55° | 0.00 |
| 3 | H16-N1-S2-O3 10°; N1-S2-C5-C6 -125°; C6-C7-N8-C9 171°; C7-N8-C9-F10 66° | 1.84 |

## COC(=O)[C@H]1OC[C@H](SC)[C@H](C(=O)Oc2cccc(N(C)C)c2)S1

| conformer | shape | relative energy (kcal/mol) |
| --- | --- | --- |
| 1 | C1-O2-C3-O4 -1°; O2-C3-C5-O6 177°; C7-C8-S9-C10 93°; C8-C11-C12-O13 -40°; C11-C12-O14-C15 176°; C3 on C5 equatorial; S9 on C8 equatorial; C12 on C11 axial | 0.00 |
| 2 | C1-O2-C3-O4 -3°; O2-C3-C5-O6 138°; C7-C8-S9-C10 98°; C8-C11-C12-O13 -131°; C11-C12-O14-C15 -170°; C3 on C5 axial; S9 on C8 axial; C12 on C11 equatorial | 0.03 |
| 3 | C1-O2-C3-O4 -4°; O2-C3-C5-O6 138°; C7-C8-S9-C10 105°; C8-C11-C12-O13 -133°; C11-C12-O14-C15 -173°; C3 on C5 axial; S9 on C8 axial; C12 on C11 equatorial | 0.13 |
| 4 | C1-O2-C3-O4 -3°; O2-C3-C5-O6 138°; C7-C8-S9-C10 115°; C8-C11-C12-O13 46°; C11-C12-O14-C15 174°; C3 on C5 axial; S9 on C8 axial; C12 on C11 equatorial | 0.18 |
| 5 | C1-O2-C3-O4 -4°; O2-C3-C5-O6 139°; C7-C8-S9-C10 -43°; C8-C11-C12-O13 -127°; C11-C12-O14-C15 -173°; C3 on C5 axial; S9 on C8 axial; C12 on C11 equatorial | 0.20 |

## COC(=O)[C@H]1OC[C@H](SC)[C@@H](C(=O)Oc2cccc(N(C)C)c2)S1

| conformer | shape | relative energy (kcal/mol) |
| --- | --- | --- |
| 1 | C1-O2-C3-O4 -6°; O2-C3-C5-O6 176°; C7-C8-S9-C10 86°; C8-C11-C12-O13 22°; C11-C12-O14-C15 -155° | 0.00 |
| 2 | C1-O2-C3-O4 -1°; O2-C3-C5-O6 174°; C7-C8-S9-C10 -76°; C8-C11-C12-O13 -117°; C11-C12-O14-C15 -172°; C3 on C5 equatorial; S9 on C8 equatorial; C12 on C11 equatorial | 0.68 |
| 3 | C1-O2-C3-O4 -3°; O2-C3-C5-O6 -163°; C7-C8-S9-C10 79°; C8-C11-C12-O13 21°; C11-C12-O14-C15 -168°; C3 on C5 axial; S9 on C8 axial; C12 on C11 axial | 1.34 |
| 4 | C1-O2-C3-O4 -2°; O2-C3-C5-O6 171°; C7-C8-S9-C10 82°; C8-C11-C12-O13 33°; C11-C12-O14-C15 -176° | 2.91 |

## COC(=O)[C@H]1OC[C@@H](SC)[C@H](C(=O)Oc2cccc(N(C)C)c2)S1

| conformer | shape | relative energy (kcal/mol) |
| --- | --- | --- |
| 1 | C1-O2-C3-O4 -3°; O2-C3-C5-O6 141°; C7-C8-S9-C10 -127°; C8-C11-C12-O13 -44°; C11-C12-O14-C15 -173°; C3 on C5 axial; S9 on C8 equatorial; C12 on C11 equatorial | 0.00 |
| 2 | C1-O2-C3-O4 -3°; O2-C3-C5-O6 140°; C7-C8-S9-C10 -127°; C8-C11-C12-O13 -38°; C11-C12-O14-C15 -179°; C3 on C5 axial; S9 on C8 equatorial; C12 on C11 equatorial | 0.03 |
| 3 | C1-O2-C3-O4 -4°; O2-C3-C5-O6 142°; C7-C8-S9-C10 -114°; C8-C11-C12-O13 137°; C11-C12-O14-C15 172°; C3 on C5 axial; S9 on C8 equatorial; C12 on C11 equatorial | 0.62 |
| 4 | C1-O2-C3-O4 -4°; O2-C3-C5-O6 142°; C7-C8-S9-C10 -112°; C8-C11-C12-O13 139°; C11-C12-O14-C15 177°; C3 on C5 axial; S9 on C8 equatorial; C12 on C11 equatorial | 0.94 |
| 5 | C1-O2-C3-O4 1°; O2-C3-C5-O6 -53°; C7-C8-S9-C10 -126°; C8-C11-C12-O13 -34°; C11-C12-O14-C15 177°; C3 on C5 axial; S9 on C8 equatorial; C12 on C11 equatorial | 2.11 |

## CCN(C)/C=C/[S@](C)=O

| conformer | shape | relative energy (kcal/mol) |
| --- | --- | --- |
| 1 | C1-C2-N3-C4 -69°; C2-N3-C5-C6 -156°; C5-C6-S7-C8 112° | 0.00 |
| 2 | C1-C2-N3-C4 71°; C2-N3-C5-C6 158°; C5-C6-S7-C8 121° | 0.15 |
| 3 | C1-C2-N3-C4 77°; C2-N3-C5-C6 -7°; C5-C6-S7-C8 111° | 0.79 |
| 4 | C1-C2-N3-C4 -78°; C2-N3-C5-C6 9°; C5-C6-S7-C8 117° | 0.91 |
| 5 | C1-C2-N3-C4 81°; C2-N3-C5-C6 -6°; C5-C6-S7-C8 -136° | 0.97 |

## CCN(C)/C=C\[S@](C)=O

| conformer | shape | relative energy (kcal/mol) |
| --- | --- | --- |
| 1 | C1-C2-N3-C4 72°; C2-N3-C5-C6 163°; C5-C6-S7-C8 -159° | 0.00 |
| 2 | C1-C2-N3-C4 81°; C2-N3-C5-C6 -9°; C5-C6-S7-C8 -138° | 0.32 |
| 3 | C1-C2-N3-C4 -70°; C2-N3-C5-C6 -162°; C5-C6-S7-C8 -146° | 0.39 |